Electron affinities of radicals, computed (gas phase, 298.15 K, machine-learned potential, ±0.017 eV):

radical	anion	electron affinity (eV)
O=C(Cl)[CH]O	O=C(Cl)[CH-]O	1.998
[O]CC(=O)Cl	O=C(Cl)C[O-]	2.951
O=C(Cl)[CH][SiH3]	O=C(Cl)[CH-][SiH3]	3.082
O=C(Cl)[CH]c1ccc(F)cc1	O=C(Cl)[CH-]c1ccc(F)cc1	2.741